## Bond lengths and angles, calculated (isolated molecules, atoms numbered as in the SMILES, hydrogens last)

### CO[C@@H]1CS[C@@H]2OC[C@@H](C#N)C[C@@H]2C1

bond: length (Å)
C1-O2: 1.410
O2-C3: 1.412
C3-C4: 1.531
C4-S5: 1.805
S5-C6: 1.813
C6-O7: 1.421
O7-C8: 1.411
C8-C9: 1.530
C9-C10: 1.462
C10#N11: 1.157
C9-C12: 1.532
C12-C13: 1.531
C13-C14: 1.527
C14-C3: 1.526
C13-C6: 1.529
C1-H15: 1.093
C1-H16: 1.086
C1-H17: 1.094
C3-H18: 1.099
C4-H19: 1.090
C4-H20: 1.089
C6-H21: 1.096
C8-H22: 1.097
C8-H23: 1.087
C9-H24: 1.091
C12-H25: 1.093
C12-H26: 1.090
C13-H27: 1.093
C14-H28: 1.091
C14-H29: 1.090

angle: value (degrees)
C1-O2-C3: 113.6
O2-C3-C4: 112.8
O2-C3-C14: 106.4
C4-C3-C14: 112.0
C3-C4-S5: 114.4
C4-S5-C6: 100.0
S5-C6-O7: 105.1
S5-C6-C13: 112.8
O7-C6-C13: 111.1
C6-O7-C8: 112.0
O7-C8-C9: 109.5
C8-C9-C10: 110.5
C8-C9-C12: 109.0
C10-C9-C12: 110.9

### CO[C@@H]1CS[C@@H]2OC[C@H](C#N)C[C@@H]2C1

bond: length (Å)
C1-O2: 1.411
O2-C3: 1.415
C3-C4: 1.522
C4-S5: 1.805
S5-C6: 1.791
C6-O7: 1.421
O7-C8: 1.411
C8-C9: 1.531
C9-C10: 1.466
C10#N11: 1.156
C9-C12: 1.537
C12-C13: 1.534
C13-C14: 1.528
C14-C3: 1.517
C13-C6: 1.528
C1-H15: 1.086
C1-H16: 1.093
C1-H17: 1.094
C3-H18: 1.099
C4-H19: 1.089
C4-H20: 1.089
C6-H21: 1.098
C8-H22: 1.097
C8-H23: 1.087
C9-H24: 1.092
C12-H25: 1.093
C12-H26: 1.090
C13-H27: 1.093
C14-H28: 1.090
C14-H29: 1.091

angle: value (degrees)
C1-O2-C3: 113.5
O2-C3-C4: 111.0
O2-C3-C14: 106.4
C4-C3-C14: 110.7
C3-C4-S5: 111.6
C4-S5-C6: 99.1
S5-C6-O7: 109.9
S5-C6-C13: 113.6
O7-C6-C13: 110.5
C6-O7-C8: 110.9
O7-C8-C9: 111.9
C8-C9-C10: 111.0
C8-C9-C12: 109.8
C10-C9-C12: 113.0

### CO[C@@H]1CSC[C@@H](C#N)C[C@H](Oc2nn[nH]n2)C1

bond: length (Å)
C1-O2: 1.413
O2-C3: 1.417
C3-C4: 1.522
C4-S5: 1.806
S5-C6: 1.809
C6-C7: 1.545
C7-C8: 1.469
C8#N9: 1.157
C7-C10: 1.534
C10-C11: 1.515
C11-O12: 1.448
O12-C13: 1.326
C13:N14: 1.352
N14:N15: 1.315
N15:N16: 1.310
N16:N17: 1.327
C11-C18: 1.520
C18-C3: 1.537
N17:C13: 1.326
C1-H19: 1.094
C1-H20: 1.086
C1-H21: 1.094
C3-H22: 1.098
C4-H23: 1.091
C4-H24: 1.089
C6-H25: 1.086
C6-H26: 1.088
C7-H27: 1.093
C10-H28: 1.090
C10-H29: 1.090
C11-H30: 1.092
N16-H31: 1.005
C18-H32: 1.089
C18-H33: 1.089

angle: value (degrees)
C1-O2-C3: 112.6
O2-C3-C4: 105.0
O2-C3-C18: 110.7
C4-C3-C18: 113.4
C3-C4-S5: 117.2
C4-S5-C6: 102.6
S5-C6-C7: 115.5
C6-C7-C8: 108.5
C6-C7-C10: 116.5
C8-C7-C10: 107.6
C7-C8-N9: 178.8
C7-C10-C11: 116.5
C10-C11-O12: 105.7
C10-C11-C18: 117.4

### CO[C@@H]1CSC[C@H](C#N)C[C@H](Oc2nn[nH]n2)C1

bond: length (Å)
C1-O2: 1.414
O2-C3: 1.417
C3-C4: 1.521
C4-S5: 1.806
S5-C6: 1.807
C6-C7: 1.544
C7-C8: 1.468
C8#N9: 1.157
C7-C10: 1.535
C10-C11: 1.517
C11-O12: 1.443
O12-C13: 1.325
C13:N14: 1.353
N14:N15: 1.316
N15:N16: 1.310
N16:N17: 1.327
C11-C18: 1.519
C18-C3: 1.537
N17:C13: 1.326
C1-H19: 1.093
C1-H20: 1.094
C1-H21: 1.086
C3-H22: 1.099
C4-H23: 1.089
C4-H24: 1.091
C6-H25: 1.089
C6-H26: 1.087
C7-H27: 1.093
C10-H28: 1.090
C10-H29: 1.090
C11-H30: 1.093
N16-H31: 1.005
C18-H32: 1.089
C18-H33: 1.088

angle: value (degrees)
C1-O2-C3: 112.5
O2-C3-C4: 105.0
O2-C3-C18: 110.9
C4-C3-C18: 113.5
C3-C4-S5: 116.8
C4-S5-C6: 102.7
S5-C6-C7: 114.7
C6-C7-C8: 108.1
C6-C7-C10: 117.5
C8-C7-C10: 113.7
C7-C8-N9: 176.3
C7-C10-C11: 120.0
C10-C11-O12: 106.5
C10-C11-C18: 116.9

### CO[C@@H]1CSC[C@@H](CCCc2ccoc2)C1(C)C

bond: length (Å)
C1-O2: 1.410
O2-C3: 1.422
C3-C4: 1.524
C4-S5: 1.804
S5-C6: 1.806
C6-C7: 1.530
C7-C8: 1.533
C8-C9: 1.523
C9-C10: 1.530
C10-C11: 1.495
C11:C12: 1.438
C12:C13: 1.354
C13:O14: 1.358
O14:C15: 1.363
C7-C16: 1.554
C16-C17: 1.531
C16-C18: 1.532
C16-C3: 1.539
C15:C11: 1.356
C1-H19: 1.093
C1-H20: 1.094
C1-H21: 1.086
C3-H22: 1.097
C4-H23: 1.089
C4-H24: 1.090
C6-H25: 1.089
C6-H26: 1.088
C7-H27: 1.098
C8-H28: 1.091
C8-H29: 1.091
C9-H30: 1.094
C9-H31: 1.092
C10-H32: 1.092
C10-H33: 1.092
C12-H34: 1.076
C13-H35: 1.074
C15-H36: 1.075
C17-H37: 1.088
C17-H38: 1.092
C17-H39: 1.090
C18-H40: 1.088
C18-H41: 1.088
C18-H42: 1.091

angle: value (degrees)
C1-O2-C3: 113.2
O2-C3-C4: 109.4
O2-C3-C16: 107.5
C4-C3-C16: 114.3
C3-C4-S5: 112.3
C4-S5-C6: 96.7
S5-C6-C7: 112.9
C6-C7-C8: 112.0
C6-C7-C16: 112.0
C8-C7-C16: 113.4
C7-C8-C9: 114.2
C8-C9-C10: 112.2
C9-C10-C11: 112.6
C10-C11-C12: 127.2